Vibrations, computed (gas phase, harmonic):

F[C@@H]1CSCN1, C3H6FNS

Vibrational wavenumbers, cm⁻¹: 96, 190, 380, 458, 533, 681, 693, 756, 823, 899, 951, 971, 1000, 1031, 1173, 1182, 1202, 1271, 1281, 1362, 1396, 1462, 1485, 1525, 3045, 3090, 3113, 3123, 3154, 3555
Zero-point energy: 59.9 kcal/mol
Entropy at 298.15 K (vibrations below 60 cm^-1 counted as 60): 321.4 J/(mol K)
Rotational constants (GHz): 4.768, 2.694, 2.188

CNc1nc([C@@H](O)c2ccccc2/C=N/O)c2ccc(O)cc2n1, C17H16N4O3

Vibrational wavenumbers, cm⁻¹: 16, 25, 40, 69, 75, 90, 103, 111, 137, 140, 154, 161, 171, 222, 244, 285, 291, 294, 305, 333, 364, 378, 391, 406, 412, 431, 441, 462, 466, 480, 500, 533, 545, 580, 621, 640, 651, 655, 696, 717, 741, 760, 770, 800, 814, 824, 838, 861, 868, 885, 898, 964, 969, 974, 981, 991, 1005, 1009, 1030, 1068, 1109, 1115, 1123, 1164, 1169, 1179, 1188, 1196, 1203, 1245, 1251, 1256, 1280, 1289, 1305, 1321, 1327, 1357, 1362, 1375, 1423, 1427, 1443, 1461, 1466, 1488, 1489, 1507, 1525, 1528, 1560, 1593, 1619, 1627, 1645, 1650, 1672, 1676, 3028, 3040, 3109, 3141, 3151, 3179, 3185, 3189, 3191, 3202, 3211, 3217, 3674, 3679, 3832, 3843
Zero-point energy: 196.1 kcal/mol
Entropy at 298.15 K (vibrations below 60 cm^-1 counted as 60): 633.9 J/(mol K)
Rotational constants (GHz): 0.325, 0.152, 0.129

CNc1nc([C@@H](O)c2ccccc2/C=N\O)c2ccc(O)cc2n1, C17H16N4O3

Vibrational wavenumbers, cm⁻¹: 16, 24, 40, 53, 62, 86, 103, 117, 137, 145, 155, 166, 184, 222, 244, 288, 292, 300, 312, 347, 369, 375, 406, 420, 432, 440, 455, 464, 466, 477, 524, 546, 580, 603, 620, 645, 655, 680, 705, 732, 743, 761, 773, 800, 814, 824, 841, 861, 864, 868, 896, 934, 943, 966, 974, 976, 1005, 1009, 1030, 1069, 1106, 1114, 1123, 1164, 1169, 1181, 1189, 1196, 1203, 1240, 1245, 1255, 1278, 1302, 1316, 1327, 1346, 1359, 1363, 1375, 1389, 1423, 1427, 1461, 1465, 1487, 1490, 1507, 1523, 1525, 1561, 1593, 1621, 1627, 1645, 1651, 1672, 1694, 3030, 3042, 3109, 3150, 3177, 3178, 3184, 3190, 3190, 3204, 3217, 3227, 3674, 3682, 3832, 3841
Zero-point energy: 196.4 kcal/mol
Entropy at 298.15 K (vibrations below 60 cm^-1 counted as 60): 632.5 J/(mol K)
Rotational constants (GHz): 0.335, 0.161, 0.130